Calculated bond strengths of COC1C(N)CCC1S (gas phase, 298.15 K, ±2 kJ/mol):

{"bond": "C-O", "radicals_formed": "methyl radical ([CH3]) + NC1CCC(S)C1[O]", "bond_dissociation_enthalpy_kj_per_mol": 337}
{"bond": "C-O", "radicals_formed": "methoxy radical (C[O]) + NC1[CH]C(S)CC1", "bond_dissociation_enthalpy_kj_per_mol": 357}
{"bond": "C-N", "radicals_formed": "COC1[CH]CCC1S + amino radical ([NH2])", "bond_dissociation_enthalpy_kj_per_mol": 354}
{"bond": "C-S", "radicals_formed": "COC1[CH]CCC1N + sulfanyl radical ([SH])", "bond_dissociation_enthalpy_kj_per_mol": 303}
{"bond": "C-H", "radicals_formed": "[CH2]OC1C(N)CCC1S + hydrogen atom ([H])", "bond_dissociation_enthalpy_kj_per_mol": 402}
{"bond": "C-H", "radicals_formed": "CO[C]1C(N)CCC1S + hydrogen atom ([H])", "bond_dissociation_enthalpy_kj_per_mol": 391}
{"bond": "C-H", "radicals_formed": "COC1[C](N)CCC1S + hydrogen atom ([H])", "bond_dissociation_enthalpy_kj_per_mol": 374}
{"bond": "N-H", "radicals_formed": "COC1C([NH])CCC1S + hydrogen atom ([H])", "bond_dissociation_enthalpy_kj_per_mol": 418}
{"bond": "C-H", "radicals_formed": "COC1C(N)[CH]CC1S + hydrogen atom ([H])", "bond_dissociation_enthalpy_kj_per_mol": 410}
{"bond": "C-H", "radicals_formed": "COC1C(S)[CH]CC1N + hydrogen atom ([H])", "bond_dissociation_enthalpy_kj_per_mol": 400}
{"bond": "C-H", "radicals_formed": "COC1[C](S)CCC1N + hydrogen atom ([H])", "bond_dissociation_enthalpy_kj_per_mol": 378}
{"bond": "S-H", "radicals_formed": "COC1C(N)CCC1[S] + hydrogen atom ([H])", "bond_dissociation_enthalpy_kj_per_mol": 364}